**Calculated tautomers (isolated molecules, 298.15 K, from a machine-learned potential, ±0.3 kcal/mol)**

tautomer A	tautomer B	ΔH (A to B) (kcal/mol)	ΔG (A to B) (kcal/mol)	B at equilibrium (%)
OC(=CBr)CBr	O=C(CBr)CBr	-6.4	-6.3	>99
O=CCCC1CC1	OC=CCC1CC1	8.7	9.2	<1
NN=c1[nH]ncs1	NNc1nncs1	-2.9	-1.8	95
N#CCC=CC=CO	N#CCC=CCC=O	-3.0	-3.3	>99
S=C1NCCO1	SC1=NCCO1	7.2	6.6	<1
OC(C=S)SCCF	O=C(CS)SCCF	-19.5	-20.2	>99
OC(=CS)SCCF	O=C(CS)SCCF	-14.5	-14.8	>99